# Isomers (calculated, isolated molecules, 298.15 K)

## C12H18N2O (±0.03 eV)

{"isomer": "CC(C)c1cccc(NC(=O)CCN)c1", "enthalpy_above_the_lowest_of_these_ev": 0.000}
{"isomer": "CC(=O)NCNc1cccc(C(C)C)c1", "enthalpy_above_the_lowest_of_these_ev": 0.046}
{"isomer": "CCc1cccc(NC(=O)CN(C)C)c1", "enthalpy_above_the_lowest_of_these_ev": 0.516}
{"isomer": "CCCC(=O)Nc1cccc(N(C)C)c1", "enthalpy_above_the_lowest_of_these_ev": 0.529}

## C6H12N2O2S2 (±0.01 eV)

{"isomer": "NS(=O)(=O)[C@@H]1NC[C@H]2CCS[C@H]21", "enthalpy_above_the_lowest_of_these_ev": 0.000}
{"isomer": "NS(=O)(=O)[C@@H]1NC[C@@H]2CCS[C@@H]21", "enthalpy_above_the_lowest_of_these_ev": 0.084}
{"isomer": "NS(=O)(=O)[C@@H]1NC[C@H]2CCS[C@@H]21", "enthalpy_above_the_lowest_of_these_ev": 0.455}
{"isomer": "NS(=O)(=O)[C@@H]1NC[C@@H]2CCS[C@H]21", "enthalpy_above_the_lowest_of_these_ev": 0.469}

## C16H16O2S2 (±0.04 eV)

{"isomer": "C[C@@H]1O[C@H](Cc2c(O)cccc2S)Sc2ccccc21", "enthalpy_above_the_lowest_of_these_ev": 0.000}
{"isomer": "CC(=O)[C@@H](Sc1ccccc1S)c1ccccc1CO", "enthalpy_above_the_lowest_of_these_ev": 0.218}

## C11H16N2O2 (±0.03 eV)

{"isomer": "CC(C)c1cc([C@@H](CO)C(N)=O)ccn1", "enthalpy_above_the_lowest_of_these_ev": 0.000}
{"isomer": "CC(=O)O[C@@H](CN)Cc1ccc(N)cc1", "enthalpy_above_the_lowest_of_these_ev": 0.155}
{"isomer": "CC(=O)OC[C@@H](CN)c1ccc(N)cc1", "enthalpy_above_the_lowest_of_these_ev": 0.270}
{"isomer": "CCNC(=O)[C@@H](N)c1ccc(OC)cc1", "enthalpy_above_the_lowest_of_these_ev": 0.632}
{"isomer": "COCNC(=O)c1cccc(N(C)C)c1", "enthalpy_above_the_lowest_of_these_ev": 1.122}
{"isomer": "CC(C)(C)c1cccc(NC[N+](=O)[O-])c1", "enthalpy_above_the_lowest_of_these_ev": 3.097}

## C4H11N3 (±0.007 eV)

{"isomer": "NC/C=N/CCN", "enthalpy_above_the_lowest_of_these_ev": 0.000}
{"isomer": "NC/C=N\\CCN", "enthalpy_above_the_lowest_of_these_ev": 0.147}

## C16H20N4O4 (±0.04 eV)

{"isomer": "COC(=O)c1c(C(=O)Nc2cnco2)cc(N(C)C)nc1C(C)C", "enthalpy_above_the_lowest_of_these_ev": 0.000}
{"isomer": "O=C(O)/C=C/NC[C@@H]1C[C@@H](/C=N\\O)CCN1C(=O)c1ccccn1", "enthalpy_above_the_lowest_of_these_ev": 1.120}
{"isomer": "COC(=O)c1cc(N(C)O)c(NC(=O)C2CCCCC2)nc1C#N", "enthalpy_above_the_lowest_of_these_ev": 1.198}
{"isomer": "COC(=O)c1nc(C(=O)C[C@@H]2CC[C@@H]3N[C@@H](C#N)CC[C@H]3C2)no1", "enthalpy_above_the_lowest_of_these_ev": 1.339}
{"isomer": "CCO[C@@H]1C[C@@](NO)(OC(=O)c2nccc3cccc(NC)c23)N1", "enthalpy_above_the_lowest_of_these_ev": 2.216}
{"isomer": "O=Cc1oncc1COCN1CCC[C@@H](OCc2cnccn2)C1", "enthalpy_above_the_lowest_of_these_ev": 3.389}

## C15H21NOS (±0.03 eV)

{"isomer": "c1cc2c(cc1CO[C@@H]1CCCCN1)SCCC2", "enthalpy_above_the_lowest_of_these_ev": 0.000}
{"isomer": "CC(C)(C)c1cccc(C[C@@]2(C=O)CNCS2)c1", "enthalpy_above_the_lowest_of_these_ev": 0.003}
{"isomer": "c1cc(CC[C@@H]2CCCCCS2)c2c(c1)NCO2", "enthalpy_above_the_lowest_of_these_ev": 0.283}
{"isomer": "c1ccc(CO[C@@]23CNCC[C@@H]2CCSC3)cc1", "enthalpy_above_the_lowest_of_these_ev": 0.301}

## C4H5N3O (±0.016 eV)

{"isomer": "Nc1c[nH]c(C=O)n1", "enthalpy_above_the_lowest_of_these_ev": 0.000}
{"isomer": "Nc1ccc(O)nn1", "enthalpy_above_the_lowest_of_these_ev": 0.545}
{"isomer": "CC(=O)c1cn[nH]n1", "enthalpy_above_the_lowest_of_these_ev": 0.782}
{"isomer": "COc1cnncn1", "enthalpy_above_the_lowest_of_these_ev": 1.401}
{"isomer": "O/N=C\\c1ncc[nH]1", "enthalpy_above_the_lowest_of_these_ev": 1.421}
{"isomer": "OCc1cnncn1", "enthalpy_above_the_lowest_of_these_ev": 1.437}
{"isomer": "Cc1cnnnc1O", "enthalpy_above_the_lowest_of_these_ev": 1.455}
{"isomer": "O/N=C\\c1c[nH]cn1", "enthalpy_above_the_lowest_of_these_ev": 1.489}
{"isomer": "COc1cncnn1", "enthalpy_above_the_lowest_of_these_ev": 1.554}
{"isomer": "COc1ccnnn1", "enthalpy_above_the_lowest_of_these_ev": 2.138}
{"isomer": "O/N=C\\n1cccn1", "enthalpy_above_the_lowest_of_these_ev": 2.274}
{"isomer": "COc1cnnnc1", "enthalpy_above_the_lowest_of_these_ev": 2.491}